Calculated positions (Å) and forces (eV/Å, ±0.009), one bond to hydrogen stretched or pressed. Atoms in the order of the SMILES, hydrogens last

molecule	bond	relaxed length (Å)	length (Å)	force on H, away from its neighbour (eV/Å)	energy above the relaxed shape (eV)
C#CCC[C@H](Cl)OC(C)=O	C3–H12	1.090	1.198	-2.617	0.158
CC(=O)CC(O)(O)Cc1ccc(Cl)cc1	C14–H27	1.080	0.951	6.734	0.384
CS(=O)(=O)CCBr	C5–H12	1.088	1.001	3.781	0.152
CC(=O)N/C=C/[C@H]1C[C@H]1C(C)C	C1–H15	1.089	0.959	6.400	0.366
C[Si](C)(C)COCOCCF	C5–H21	1.098	0.965	6.146	0.357
N#CCCC(=O)O/N=C/CN	N11–H19	1.012	1.114	-3.220	0.181

C#CCC[C@H](Cl)OC(C)=O:

Positions:
C1 1.055 -0.662 -3.003
C2 0.172 -0.070 -2.437
C3 -0.904 0.611 -1.717
C4 -1.633 -0.316 -0.741
C5 -0.700 -0.887 0.298
Cl6 -1.597 -1.998 1.375
O7 -0.179 0.181 1.054
C8 1.003 -0.061 1.695
C9 1.401 1.128 2.511
O10 1.604 -1.092 1.597
H11 1.833 -1.174 -3.512
H12 -0.450 1.547 -1.122
H13 -1.623 1.005 -2.435
H14 -2.086 -1.147 -1.279
H15 -2.425 0.233 -0.234
H16 0.110 -1.471 -0.128
H17 2.385 0.962 2.933
H18 1.398 2.023 1.892
H19 0.673 1.272 3.307

Forces:
C1 0.052 -0.039 -0.040
C2 -0.090 0.150 0.125
C3 0.914 1.770 1.137
C4 0.067 0.103 0.040
C5 0.027 0.009 0.018
Cl6 -0.003 0.006 -0.006
O7 -0.016 -0.028 0.008
C8 0.004 -0.015 -0.010
C9 -0.002 0.040 -0.010
O10 -0.001 0.002 0.000
H11 0.006 -0.007 0.002
H12 -0.990 -2.038 -1.309
H13 0.040 0.079 0.050
H14 0.005 -0.009 -0.031
H15 -0.014 0.005 0.007
H16 -0.003 0.000 0.006
H17 0.008 -0.008 0.003
H18 -0.006 -0.022 0.013
H19 0.000 0.002 -0.003

CC(=O)CC(O)(O)Cc1ccc(Cl)cc1:

Positions:
C1 2.902 2.802 1.688
C2 1.543 2.225 1.936
O3 0.586 2.920 2.220
C4 1.382 0.724 1.789
C5 0.310 0.415 0.744
O6 0.766 1.057 -0.432
O7 -0.941 0.898 1.128
C8 0.163 -1.093 0.522
C9 -0.773 -1.414 -0.608
C10 -0.278 -1.651 -1.890
C11 -1.133 -1.912 -2.957
C12 -2.501 -1.933 -2.731
Cl13 -3.577 -2.256 -4.049
C14 -3.022 -1.699 -1.464
C15 -2.156 -1.439 -0.412
H16 3.636 2.323 2.337
H17 3.184 2.580 0.658
H18 2.894 3.875 1.853
H19 1.066 0.310 2.746
H20 2.322 0.262 1.493
H21 0.074 0.956 -1.094
H22 -0.800 1.778 1.507
H23 -0.196 -1.534 1.452
H24 1.152 -1.499 0.308
H25 0.790 -1.637 -2.059
H26 -0.747 -2.099 -3.947
H27 -3.963 -1.717 -1.330
H28 -2.554 -1.240 0.572

Forces:
C1 0.005 0.026 0.006
C2 -0.020 0.014 0.010
O3 0.017 -0.013 -0.003
C4 0.000 -0.009 0.002
C5 0.003 -0.005 -0.032
O6 0.033 0.004 0.036
O7 -0.009 -0.014 -0.006
C8 0.030 0.011 -0.005
C9 -0.057 0.016 0.031
C10 -0.046 -0.012 -0.012
C11 -0.008 0.001 0.004
C12 0.140 0.024 0.054
Cl13 -0.015 -0.004 0.007
C14 6.460 0.117 -0.961
C15 0.148 -0.028 -0.108
H16 -0.004 -0.004 0.001
H17 0.002 0.001 -0.007
H18 0.001 -0.017 -0.003
H19 0.000 -0.001 0.005
H20 -0.002 0.000 -0.001
H21 -0.027 -0.007 -0.028
H22 0.001 0.018 0.012
H23 -0.006 -0.009 0.014
H24 -0.001 0.006 0.006
H25 0.024 0.001 -0.005
H26 0.017 -0.004 -0.023
H27 -6.662 -0.123 0.974
H28 -0.026 0.009 0.032

CS(=O)(=O)CCBr:

Positions:
C1 0.054 -0.577 2.069
S2 -0.739 -0.383 0.505
O3 -1.779 0.593 0.646
O4 -1.041 -1.685 -0.013
C5 0.540 0.327 -0.517
C6 -0.017 0.541 -1.908
Br7 1.358 1.304 -3.044
H8 -0.695 -1.017 2.723
H9 0.357 0.397 2.443
H10 0.902 -1.249 1.961
H11 0.842 1.269 -0.063
H12 1.310 -0.313 -0.528
H13 -0.317 -0.394 -2.367
H14 -0.844 1.242 -1.906

Forces:
C1 0.019 -0.011 0.031
S2 -0.063 0.082 -0.031
O3 -0.008 -0.019 0.014
O4 0.017 -0.004 0.004
C5 -2.753 2.292 0.045
C6 -0.084 0.044 0.000
Br7 0.012 0.002 -0.002
H8 0.011 0.006 -0.011
H9 -0.007 -0.010 -0.009
H10 -0.011 0.004 0.001
H11 -0.051 0.044 0.010
H12 2.901 -2.424 -0.047
H13 0.007 0.010 0.008
H14 0.007 -0.016 -0.012

CC(=O)N/C=C/[C@H]1C[C@H]1C(C)C:

Positions:
C1 -0.664 -0.523 -5.083
C2 -0.631 0.488 -3.965
O3 -0.504 1.680 -4.169
N4 -0.737 -0.034 -2.704
C5 -0.689 0.759 -1.555
C6 -0.767 0.273 -0.314
C7 -0.719 1.134 0.880
C8 -1.464 0.738 2.136
C9 0.034 0.723 2.127
C10 0.792 -0.579 2.204
C11 2.148 -0.450 1.521
C12 0.947 -1.013 3.657
H13 -1.361 -0.176 -5.842
H14 -0.951 -1.519 -4.754
H15 0.207 -0.564 -5.481
H16 -0.838 -1.027 -2.602
H17 -0.582 1.812 -1.772
H18 -0.877 -0.796 -0.166
H19 -0.702 2.193 0.658
H20 -1.962 -0.222 2.117
H21 -1.983 1.510 2.684
H22 0.518 1.541 2.649
H23 0.213 -1.346 1.683
H24 2.751 0.310 2.021
H25 2.035 -0.157 0.478
H26 2.699 -1.390 1.559
H27 1.522 -0.271 4.215
H28 -0.024 -1.119 4.141
H29 1.474 -1.965 3.728

Forces:
C1 -5.548 0.281 2.496
C2 -0.118 -0.044 0.069
O3 0.022 0.009 -0.013
N4 0.015 0.058 -0.005
C5 0.008 -0.007 -0.013
C6 0.004 0.049 0.004
C7 0.003 -0.025 0.028
C8 -0.007 0.051 0.005
C9 -0.015 0.009 -0.016
C10 -0.007 -0.014 -0.002
C11 0.012 -0.001 -0.006
C12 0.012 0.002 0.030
H13 -0.093 -0.006 0.060
H14 -0.092 0.003 0.041
H15 5.817 -0.271 -2.656
H16 -0.007 -0.023 0.002
H17 -0.002 -0.011 0.004
H18 -0.005 -0.030 0.002
H19 0.001 0.009 -0.003
H20 -0.005 -0.012 0.000
H21 0.009 -0.027 -0.010
H22 0.000 -0.002 0.003
H23 0.005 0.003 0.004
H24 0.000 0.001 -0.002
H25 -0.002 0.002 0.000
H26 0.001 -0.002 0.001
H27 -0.009 -0.009 -0.013
H28 0.006 0.000 -0.008
H29 -0.007 0.006 -0.002

C[Si](C)(C)COCOCCF:

Positions:
C1 0.561 3.006 0.063
Si2 -0.680 1.615 0.001
C3 -2.324 2.163 0.694
C4 -0.876 1.003 -1.751
C5 -0.064 0.191 1.073
O6 1.199 -0.257 0.566
C7 1.707 -1.346 1.279
O8 0.938 -2.508 1.170
C9 1.053 -3.193 -0.060
C10 0.297 -2.564 -1.205
F11 -1.059 -2.521 -0.913
H12 0.705 3.361 1.085
H13 0.235 3.853 -0.542
H14 1.528 2.672 -0.315
H15 -3.052 1.351 0.672
H16 -2.230 2.501 1.726
H17 -2.733 2.990 0.111
H18 -1.521 0.124 -1.790
H19 -1.312 1.774 -2.388
H20 0.092 0.732 -2.174
H21 0.040 0.468 1.992
H22 -0.783 -0.634 1.063
H23 2.716 -1.513 0.892
H24 1.731 -1.119 2.348
H25 0.663 -4.192 0.122
H26 2.107 -3.277 -0.354
H27 0.627 -1.546 -1.393
H28 0.428 -3.173 -2.101

Forces:
C1 0.010 0.007 0.020
Si2 0.012 -0.081 -0.091
C3 -0.033 0.001 -0.013
C4 -0.024 0.031 0.000
C5 -0.811 -1.692 -5.518
O6 0.168 -0.070 -0.148
C7 -0.008 0.030 0.013
O8 -0.008 -0.012 -0.004
C9 -0.007 0.026 0.006
C10 -0.013 -0.005 0.003
F11 0.015 -0.009 -0.003
H12 -0.002 0.004 -0.014
H13 -0.001 0.003 -0.002
H14 -0.010 -0.003 0.009
H15 0.009 0.005 0.000
H16 0.002 0.007 0.017
H17 0.003 -0.004 0.007
H18 0.007 0.004 0.003
H19 0.001 -0.005 -0.003
H20 0.010 -0.005 -0.002
H21 0.711 1.786 5.838
H22 -0.032 -0.002 -0.126
H23 -0.011 0.006 0.001
H24 0.013 -0.019 0.007
H25 -0.001 -0.019 0.000
H26 0.005 0.004 -0.001
H27 0.001 0.009 -0.002
H28 -0.003 0.001 0.004

N#CCCC(=O)O/N=C/CN:

Positions:
N1 2.661 4.169 2.888
C2 2.246 3.610 1.966
C3 1.712 2.882 0.816
C4 1.033 1.588 1.252
C5 0.487 0.856 0.051
O6 0.565 1.227 -1.082
O7 -0.108 -0.293 0.472
N8 -0.657 -1.043 -0.605
C9 -1.186 -2.100 -0.138
C10 -1.845 -3.069 -1.077
N11 -1.829 -2.732 -2.485
H12 1.007 3.521 0.288
H13 2.524 2.668 0.124
H14 0.216 1.786 1.944
H15 1.731 0.934 1.772
H16 -1.171 -2.314 0.928
H17 -1.373 -4.043 -0.937
H18 -2.880 -3.195 -0.750
H19 -2.303 -1.736 -2.638
H20 -0.873 -2.625 -2.799

Forces:
N1 0.018 0.022 0.049
C2 -0.021 -0.026 -0.050
C3 -0.005 0.004 0.008
C4 0.003 -0.015 -0.021
C5 0.000 0.015 -0.017
O6 -0.003 -0.010 0.023
O7 0.012 0.016 -0.001
N8 -0.008 -0.018 0.019
C9 -0.003 -0.001 -0.001
C10 -0.047 0.148 -0.006
N11 -1.432 2.559 -0.480
H12 0.003 -0.003 0.003
H13 0.005 0.003 -0.007
H14 -0.009 0.004 0.005
H15 0.005 -0.001 0.008
H16 0.004 0.007 0.002
H17 0.021 -0.021 -0.025
H18 0.006 -0.002 0.001
H19 1.476 -2.821 0.499
H20 -0.024 0.141 -0.006